Calculated conformers (isolated molecules, atoms numbered as in the SMILES, hydrogens last, ±0.4 kJ/mol):

**C#C/C=C\[C@@H](OC=C)Oc1ccccc1**

{"conformer": "1", "shape": "C3-C4-C5-O6 117°; C4-C5-O6-C7 -167°; C5-O6-C7-C8 -6°; C4-C5-O9-C10 98°; C5-O9-C10-C11 -20°", "energy_above_the_lowest_kj_per_mol": 0.00}
{"conformer": "2", "shape": "C3-C4-C5-O6 107°; C4-C5-O6-C7 64°; C5-O6-C7-C8 -163°; C4-C5-O9-C10 164°; C5-O9-C10-C11 12°", "energy_above_the_lowest_kj_per_mol": 3.15}
{"conformer": "3", "shape": "C3-C4-C5-O6 115°; C4-C5-O6-C7 65°; C5-O6-C7-C8 -162°; C4-C5-O9-C10 162°; C5-O9-C10-C11 15°", "energy_above_the_lowest_kj_per_mol": 3.27}
{"conformer": "4", "shape": "C3-C4-C5-O6 117°; C4-C5-O6-C7 -172°; C5-O6-C7-C8 -175°; C4-C5-O9-C10 90°; C5-O9-C10-C11 168°", "energy_above_the_lowest_kj_per_mol": 4.38}

**N#CC[C@@H]1N[C@@H]1CCO**

{"conformer": "1", "shape": "C2-C3-C4-N5 156°; N5-C6-C7-C8 28°; C6-C7-C8-O9 -68°; C7-C8-O9-H19 64°; hydrogen bond O9-H···N5 2.02 Å", "energy_above_the_lowest_kj_per_mol": 0.00}
{"conformer": "2", "shape": "C2-C3-C4-N5 151°; N5-C6-C7-C8 78°; C6-C7-C8-O9 62°; C7-C8-O9-H19 180°", "energy_above_the_lowest_kj_per_mol": 6.31}
{"conformer": "3", "shape": "C2-C3-C4-N5 175°; N5-C6-C7-C8 -153°; C6-C7-C8-O9 71°; C7-C8-O9-H19 -164°", "energy_above_the_lowest_kj_per_mol": 6.97}
{"conformer": "4", "shape": "C2-C3-C4-N5 -87°; N5-C6-C7-C8 81°; C6-C7-C8-O9 63°; C7-C8-O9-H19 -177°", "energy_above_the_lowest_kj_per_mol": 8.08}
{"conformer": "5", "shape": "C2-C3-C4-N5 154°; N5-C6-C7-C8 81°; C6-C7-C8-O9 180°; C7-C8-O9-H19 177°", "energy_above_the_lowest_kj_per_mol": 10.66}

**COc1ccc(C[C@@](O)(OC)[S@@](C)=O)cc1**

{"conformer": "1", "shape": "C1-O2-C3-C4 -179°; C5-C6-C7-C8 -138°; C6-C7-C8-O9 166°; C7-C8-O9-H24 -157°; C7-C8-O10-C11 -67°; hydrogen bond O9-H···O14 1.89 Å", "energy_above_the_lowest_kj_per_mol": 0.00}
{"conformer": "2", "shape": "C1-O2-C3-C4 179°; C5-C6-C7-C8 -143°; C6-C7-C8-O9 166°; C7-C8-O9-H24 -156°; C7-C8-O10-C11 -68°; hydrogen bond O9-H···O14 1.87 Å", "energy_above_the_lowest_kj_per_mol": 0.05}
{"conformer": "3", "shape": "C1-O2-C3-C4 -1°; C5-C6-C7-C8 -135°; C6-C7-C8-O9 167°; C7-C8-O9-H24 -157°; C7-C8-O10-C11 -69°; hydrogen bond O9-H···O14 1.89 Å", "energy_above_the_lowest_kj_per_mol": 0.77}
{"conformer": "4", "shape": "C1-O2-C3-C4 -1°; C5-C6-C7-C8 82°; C6-C7-C8-O9 -67°; C7-C8-O9-H24 -146°; C7-C8-O10-C11 -168°; hydrogen bond O9-H···O14 1.82 Å", "energy_above_the_lowest_kj_per_mol": 1.72}
{"conformer": "5", "shape": "C1-O2-C3-C4 0°; C5-C6-C7-C8 126°; C6-C7-C8-O9 51°; C7-C8-O9-H24 -152°; C7-C8-O10-C11 -169°; hydrogen bond O9-H···O14 1.82 Å", "energy_above_the_lowest_kj_per_mol": 6.08}

**COc1ccc(C[C@@](O)(OC)[S@](C)=O)cc1**

{"conformer": "1", "shape": "C1-O2-C3-C4 179°; C5-C6-C7-C8 76°; C6-C7-C8-O9 171°; C7-C8-O9-H24 -145°; C7-C8-O10-C11 -160°; hydrogen bond O9-H···O14 1.88 Å", "energy_above_the_lowest_kj_per_mol": 0.00}
{"conformer": "2", "shape": "C1-O2-C3-C4 -2°; C5-C6-C7-C8 -101°; C6-C7-C8-O9 171°; C7-C8-O9-H24 -151°; C7-C8-O10-C11 -76°; hydrogen bond O9-H···O14 1.90 Å", "energy_above_the_lowest_kj_per_mol": 3.35}
{"conformer": "3", "shape": "C1-O2-C3-C4 0°; C5-C6-C7-C8 77°; C6-C7-C8-O9 172°; C7-C8-O9-H24 -151°; C7-C8-O10-C11 -76°; hydrogen bond O9-H···O14 1.89 Å", "energy_above_the_lowest_kj_per_mol": 3.95}
{"conformer": "4", "shape": "C1-O2-C3-C4 -180°; C5-C6-C7-C8 73°; C6-C7-C8-O9 174°; C7-C8-O9-H24 -85°; C7-C8-O10-C11 -72°; hydrogen bond O9-H···O14 1.93 Å", "energy_above_the_lowest_kj_per_mol": 8.14}
{"conformer": "5", "shape": "C1-O2-C3-C4 -2°; C5-C6-C7-C8 75°; C6-C7-C8-O9 175°; C7-C8-O9-H24 -84°; C7-C8-O10-C11 -73°; hydrogen bond O9-H···O14 1.93 Å", "energy_above_the_lowest_kj_per_mol": 8.82}

**COC(=O)[C@@]1(N(C)C)CCS[C@@H]2[C@@H](O)C[C@@H]21**

{"conformer": "1", "shape": "C1-O2-C3-O4 1°; O2-C3-C5-N6 102°; C3-C5-N6-C7 68°; C12-C13-O14-H32 -74°; C3 on C5 axial; N6 on C5 equatorial; C13 on C12 axial; C15 on C16 axial", "energy_above_the_lowest_kj_per_mol": 0.00}
{"conformer": "2", "shape": "C1-O2-C3-O4 -1°; O2-C3-C5-N6 -64°; C3-C5-N6-C7 81°; C12-C13-O14-H32 167°; C3 on C5 axial; N6 on C5 equatorial; C13 on C12 axial; C15 on C16 axial", "energy_above_the_lowest_kj_per_mol": 2.62}
{"conformer": "3", "shape": "C1-O2-C3-O4 0°; O2-C3-C5-N6 107°; C3-C5-N6-C7 -55°; C12-C13-O14-H32 59°; C3 on C5 axial; N6 on C5 equatorial; C13 on C12 axial; C15 on C16 axial", "energy_above_the_lowest_kj_per_mol": 6.09}
{"conformer": "4", "shape": "C1-O2-C3-O4 1°; O2-C3-C5-N6 72°; C3-C5-N6-C7 43°; C12-C13-O14-H32 -75°; C3 on C5 axial; N6 on C5 equatorial; C13 on C12 axial; C15 on C16 axial", "energy_above_the_lowest_kj_per_mol": 16.17}
{"conformer": "5", "shape": "C1-O2-C3-O4 4°; O2-C3-C5-N6 -94°; C3-C5-N6-C7 74°; C12-C13-O14-H32 -73°", "energy_above_the_lowest_kj_per_mol": 16.98}

**COC(=O)[C@@]1(N(C)C)CCS[C@@H]2[C@H](O)C[C@@H]21**

{"conformer": "1", "shape": "C1-O2-C3-O4 0°; O2-C3-C5-N6 -66°; C3-C5-N6-C7 -49°; C12-C13-O14-H32 -53°; C3 on C5 axial; N6 on C5 equatorial; C13 on C12 axial; C15 on C16 axial", "energy_above_the_lowest_kj_per_mol": 0.00}
{"conformer": "2", "shape": "C1-O2-C3-O4 0°; O2-C3-C5-N6 101°; C3-C5-N6-C7 -59°; C12-C13-O14-H32 -53°; C3 on C5 axial; N6 on C5 equatorial; C13 on C12 axial; C15 on C16 axial", "energy_above_the_lowest_kj_per_mol": 0.29}
{"conformer": "3", "shape": "C1-O2-C3-O4 0°; O2-C3-C5-N6 -84°; C3-C5-N6-C7 -58°; C12-C13-O14-H32 -54°; C3 on C5 axial; N6 on C5 equatorial; C13 on C12 axial; C15 on C16 axial", "energy_above_the_lowest_kj_per_mol": 0.47}
{"conformer": "4", "shape": "C1-O2-C3-O4 -1°; O2-C3-C5-N6 -62°; C3-C5-N6-C7 165°; C12-C13-O14-H32 -52°; C3 on C5 axial; N6 on C5 equatorial; C13 on C12 axial; C15 on C16 axial", "energy_above_the_lowest_kj_per_mol": 5.70}
{"conformer": "5", "shape": "C1-O2-C3-O4 0°; O2-C3-C5-N6 119°; C3-C5-N6-C7 162°; C12-C13-O14-H32 -51°; C3 on C5 axial; N6 on C5 equatorial; C13 on C12 axial; C15 on C16 axial", "energy_above_the_lowest_kj_per_mol": 11.70}